**Conformers, calculated (gas phase, atoms numbered as in the SMILES, hydrogens last, ±0.4 kJ/mol)**

**CC(C)(C)[C@H]1CCC[C@H](S(C)(=O)=O)CC1**

conformer	shape	energy above the lowest (kJ/mol)
1	C1-C2-C5-C6 -73°; C8-C9-S10-C11 -60°	0.0
2	C1-C2-C5-C6 -73°; C8-C9-S10-C11 177°	1.0
3	C1-C2-C5-C6 48°; C8-C9-S10-C11 67°	2.4
4	C1-C2-C5-C6 66°; C8-C9-S10-C11 167°	3.1
5	C1-C2-C5-C6 -74°; C8-C9-S10-C11 -60°	3.6

**CC(C)(C)[C@H]1CCC[C@@H](S(C)(=O)=O)CC1**

conformer	shape	energy above the lowest (kJ/mol)
1	C1-C2-C5-C6 66°; C8-C9-S10-C11 63°	0.0
2	C1-C2-C5-C6 55°; C8-C9-S10-C11 -178°	2.1
3	C1-C2-C5-C6 48°; C8-C9-S10-C11 -57°	2.5
4	C1-C2-C5-C6 -66°; C8-C9-S10-C11 58°	3.1
5	C1-C2-C5-C6 164°; C8-C9-S10-C11 70°	3.9

**CC(C)(C)[C@H]1CCC[C@]1(Cl)CSc1ncco1**

conformer	shape	energy above the lowest (kJ/mol)
1	C1-C2-C5-C6 54°; C8-C9-C11-S12 51°; C9-C11-S12-C13 -98°; C11-S12-C13-N14 -4°	0.0
2	C1-C2-C5-C6 73°; C8-C9-C11-S12 -48°; C9-C11-S12-C13 -102°; C11-S12-C13-N14 -9°	1.8
3	C1-C2-C5-C6 -69°; C8-C9-C11-S12 -67°; C9-C11-S12-C13 87°; C11-S12-C13-N14 -155°	3.9
4	C1-C2-C5-C6 179°; C8-C9-C11-S12 -63°; C9-C11-S12-C13 -173°; C11-S12-C13-N14 1°	4.6